## Reaction energies, computed (gas phase, 298.15 K, ±0.03 eV)

reaction	type	ΔH (eV)	ΔG (eV)	log10 K
O=C(O)C1CCCC([N+](=O)[O-])C1 + water, O -> O=C(OO)C1CCCC([N+](=O)[O-])C1 + hydrogen, [H][H]	reverse of the reduction of the hydroperoxide with hydrogen	3.395	3.510	-59.3
O=C(OO)C1CCCC([N+](=O)[O-])C1Cl + hydrogen chloride, Cl -> O=C(OO)C1CCCC([N+](=O)[O-])C1 + chlorine, ClCl	reverse of the chlorination of a saturated carbon	1.205	1.174	-19.9
methylcyclohexane, CC1CCCCC1 + performic acid, O=COO -> O=C(OO)C1CCCCC1 + methane, C	reverse of the exchange of groups with methane	-0.465	-0.381	6.4
O=C(OO)C1CCCCC1Cl + hydrogen chloride, Cl -> O=C(OO)C1CCCCC1 + chlorine, ClCl	reverse of the chlorination of a saturated carbon	1.343	1.317	-22.3
ON=CC1CCCC(C(F)(F)F)C1 + water, O -> O=CC1CCCC(C(F)(F)F)C1 + hydroxylamine, NO	reverse of the oxime formation	0.549	0.483	-8.2
formaldehyde, C=O + CC1CCCC(C(F)(F)F)C1 -> O=CC1CCCC(C(F)(F)F)C1 + methane, C	reverse of the exchange of groups with methane	-0.407	-0.355	6.0
O=CC1CCCC(C(=O)O)C1 + water, O -> O=CC1CCCC(C=O)C1 + hydrogen peroxide, OO	reverse of the oxidation of the C(=O)-H group with hydrogen peroxide	3.834	3.769	-63.7
CN=CC1CCCC(C=O)C1 + water, O -> O=CC1CCCC(C=O)C1 + methylamine, CN	reverse of the imine formation with methylamine	0.224	0.165	-2.8
formaldehyde, C=O + CC1CCCC(Cc2ccccc2)C1 -> O=CC1CCCC(Cc2ccccc2)C1 + methane, C	reverse of the exchange of groups with methane	-0.448	-0.403	6.8
OCC1CCCC(Cc2ccccc2)C1 -> O=CC1CCCC(Cc2ccccc2)C1 + hydrogen, [H][H]	reverse of the hydrogenation of the C=O bond	0.722	0.337	-5.7
formaldehyde, C=O + CC1CCCC(F)C1 -> O=CC1CCCC(F)C1 + methane, C	reverse of the exchange of groups with methane	-0.441	-0.398	6.7
O=CC1CC(F)CCC1Cl + hydrogen chloride, Cl -> O=CC1CCCC(F)C1 + chlorine, ClCl	reverse of the chlorination of a saturated carbon	1.305	1.285	-21.7
ON=CC1CCCC(O)C1 + water, O -> O=CC1CCCC(O)C1 + hydroxylamine, NO	reverse of the oxime formation	0.556	0.527	-8.9
O=CC1C=CCCC1 + water, O -> O=CC1CCCC(O)C1	reverse of the loss of water	-0.476	0.042	-0.7
O=[N+]([O-])OC1CCCC(C(O)O)C1 -> O=CC1CCCC(O[N+](=O)[O-])C1 + water, O	reverse of the hydration of the carbonyl group	0.334	-0.171	2.9
COC(O)C1CCCC(O[N+](=O)[O-])C1 -> O=CC1CCCC(O[N+](=O)[O-])C1 + methanol, CO	reverse of the addition of methanol to the carbonyl group	0.533	-0.029	0.5